# Vibrations, calculated (gas phase, harmonic)

## O=C(Nc1snc(B(O)O)c1C(F)(F)F)c1cccnc1, C10H7BF3N3O3S

Harmonic vibrations (cm^-1): 26, 29, 38, 58, 68, 82, 109, 126, 163, 168, 183, 194, 249, 287, 298, 323, 335, 389, 395, 415, 435, 483, 500, 513, 552, 554, 561, 594, 602, 625, 648, 667, 673, 716, 730, 738, 744, 767, 816, 842, 844, 936, 944, 977, 992, 1017, 1026, 1042, 1058, 1072, 1130, 1133, 1149, 1207, 1210, 1224, 1272, 1284, 1318, 1368, 1372, 1420, 1453, 1470, 1482, 1504, 1533, 1602, 1618, 1641, 1732, 3153, 3182, 3205, 3218, 3652, 3795, 3857
Zero-point energy: 114.1 kcal/mol
Entropy at 298.15 K (vibrations below 60 cm^-1 counted as 60): 583.6 J/(mol K)
Rotational constants (GHz): 0.631, 0.149, 0.124

## CC(=O)N[C@@H]1[C@@H]2CCN[C@]2(Br)[C@H]1CCc1cccc2nccnc12, C18H21BrN4O

Harmonic vibrations (cm^-1): 13, 25, 29, 41, 49, 67, 84, 99, 102, 116, 159, 172, 187, 192, 207, 227, 277, 282, 308, 345, 379, 400, 436, 452, 459, 472, 478, 511, 538, 541, 571, 575, 598, 601, 633, 662, 676, 691, 705, 733, 789, 820, 830, 836, 861, 868, 885, 889, 898, 922, 942, 949, 955, 973, 988, 990, 1006, 1011, 1025, 1030, 1039, 1056, 1061, 1078, 1089, 1098, 1120, 1130, 1141, 1163, 1180, 1196, 1214, 1224, 1231, 1237, 1249, 1257, 1265, 1270, 1280, 1289, 1319, 1320, 1325, 1337, 1351, 1361, 1374, 1390, 1401, 1408, 1420, 1441, 1443, 1480, 1484, 1493, 1496, 1498, 1510, 1527, 1532, 1550, 1605, 1623, 1652, 1734, 3015, 3039, 3050, 3055, 3069, 3074, 3095, 3104, 3109, 3123, 3132, 3140, 3142, 3144, 3162, 3173, 3179, 3189, 3209, 3559, 3617
Zero-point energy: 232.8 kcal/mol
Entropy at 298.15 K (vibrations below 60 cm^-1 counted as 60): 645.7 J/(mol K)
Rotational constants (GHz): 0.253, 0.159, 0.111

## C=C[C@@H](S/C=C/c1ccc(C#N)cc1)C(C)(C)C, C16H19NS

Harmonic vibrations (cm^-1): 17, 23, 33, 51, 65, 100, 119, 126, 157, 165, 207, 210, 233, 254, 261, 272, 299, 301, 330, 350, 366, 407, 411, 428, 442, 465, 488, 513, 550, 554, 649, 656, 724, 736, 768, 810, 813, 845, 847, 864, 888, 914, 938, 951, 954, 964, 965, 979, 988, 993, 1020, 1037, 1045, 1055, 1130, 1152, 1190, 1196, 1222, 1231, 1255, 1266, 1272, 1280, 1313, 1317, 1325, 1338, 1348, 1404, 1408, 1434, 1440, 1459, 1486, 1489, 1490, 1511, 1512, 1522, 1545, 1597, 1644, 1656, 1679, 2276, 3029, 3031, 3035, 3045, 3101, 3105, 3109, 3114, 3119, 3122, 3138, 3156, 3162, 3165, 3185, 3193, 3210, 3211, 3234
Zero-point energy: 192.2 kcal/mol
Entropy at 298.15 K (vibrations below 60 cm^-1 counted as 60): 594.5 J/(mol K)
Rotational constants (GHz): 1.124, 0.126, 0.118

## C=C[C@@H](S/C=C\c1ccc(C#N)cc1)C(C)(C)C, C16H19NS

Harmonic vibrations (cm^-1): 13, 22, 45, 55, 63, 95, 98, 126, 158, 204, 214, 225, 234, 256, 263, 271, 301, 328, 351, 371, 387, 408, 410, 414, 441, 505, 508, 547, 559, 622, 649, 657, 692, 710, 756, 763, 800, 814, 846, 853, 876, 915, 939, 952, 954, 954, 965, 974, 987, 993, 1020, 1037, 1045, 1055, 1136, 1154, 1191, 1193, 1207, 1231, 1243, 1255, 1266, 1280, 1316, 1323, 1336, 1348, 1398, 1405, 1408, 1434, 1439, 1460, 1486, 1489, 1490, 1511, 1512, 1523, 1543, 1596, 1637, 1655, 1680, 2278, 3029, 3031, 3035, 3045, 3102, 3106, 3110, 3114, 3120, 3122, 3140, 3153, 3166, 3172, 3184, 3202, 3209, 3218, 3235
Zero-point energy: 192.4 kcal/mol
Entropy at 298.15 K (vibrations below 60 cm^-1 counted as 60): 591.5 J/(mol K)
Rotational constants (GHz): 0.875, 0.150, 0.135